## Calculated deprotonation enthalpies of C#CCC1=CCCC1CCO (gas phase, 298.15 K, from a machine-learned potential, ±2 kJ/mol)

ion formed: atom, deprotonation enthalpy (kJ/mol)
[C-]#CCC1=CCCC1CCO: C, 1540
C#CCC1=CCCC1CC[O-]: O, 1545